Reaction enthalpies from bond strengths (computed, isolated molecules, 298.15 K, bond dissociation enthalpies in kJ/mol, from a machine-learned potential, ±3 kJ/mol)

O=C1CC(C(F)(F)F)CCN1[N+](=O)[O-] + methane, C → CC1CCN([N+](=O)[O-])C(=O)C1 + fluoroform, FC(F)F: ΔH 29 kJ/mol
  broken: C-C in O=C1CC(C(F)(F)F)CCN1[N+](=O)[O-] 413, C-H in methane, C 438
  formed: C-C in CC1CCN([N+](=O)[O-])C(=O)C1 376, C-H in fluoroform, FC(F)F 446

O=C1CC(C2CC2)CCN1Cl + hydrogen fluoride, F → fluorocyclopropane, FC1CC1 + O=C1CCCCN1Cl: ΔH 66 kJ/mol
  broken: C-C in O=C1CC(C2CC2)CCN1Cl 413, F-H in hydrogen fluoride, F 570
  formed: C-F in fluorocyclopropane, FC1CC1 501, C-H in O=C1CCCCN1Cl 416

O=C1CC(CO)CCN1C(F)(F)F + chloromethane, CCl → ethanol, CCO + O=C1CC(Cl)CCN1C(F)(F)F: ΔH -6 kJ/mol
  broken: C-C in O=C1CC(CO)CCN1C(F)(F)F 362, C-Cl in chloromethane, CCl 350
  formed: C-C in ethanol, CCO 364, C-Cl in O=C1CC(Cl)CCN1C(F)(F)F 354

O=C1CC(CO)CCN1Cc1ccccc1 + hydrogen, [H][H] → benzene, c1ccccc1 + CN1CCC(CO)CC1=O: ΔH -23 kJ/mol
  broken: C-C in O=C1CC(CO)CCN1Cc1ccccc1 406, H-H in hydrogen, [H][H] 435
  formed: C-H in benzene, c1ccccc1 471, C-H in CN1CCC(CO)CC1=O 393

O=C1CC(CO)CCN1[N+](=O)[O-] + hydrogen chloride, Cl → O=C1CC(C(O)Cl)CCN1[N+](=O)[O-] + hydrogen, [H][H]: ΔH 44 kJ/mol
  broken: C-H in O=C1CC(CO)CCN1[N+](=O)[O-] 399, Cl-H in hydrogen chloride, Cl 431
  formed: C-Cl in O=C1CC(C(O)Cl)CCN1[N+](=O)[O-] 351, H-H in hydrogen, [H][H] 435